Conformers (computed, gas phase, atoms numbered as in the SMILES, hydrogens last, ±0.004 eV)

c1ccc2nnc(OC[C@@H]3C[C@@H]4CCCCC[C@@H]4CCO3)cc2c1:

{"conformer": "1", "shape": "N6-C7-O8-C9 1°; C7-O8-C9-C10 179°; O8-C9-C10-C11 56°", "relative_energy_ev": 0.000}
{"conformer": "2", "shape": "N6-C7-O8-C9 4°; C7-O8-C9-C10 77°; O8-C9-C10-C11 -178°", "relative_energy_ev": 0.010}
{"conformer": "3", "shape": "N6-C7-O8-C9 -4°; C7-O8-C9-C10 -174°; O8-C9-C10-C11 -66°", "relative_energy_ev": 0.036}
{"conformer": "4", "shape": "N6-C7-O8-C9 3°; C7-O8-C9-C10 78°; O8-C9-C10-C11 -169°", "relative_energy_ev": 0.037}
{"conformer": "5", "shape": "N6-C7-O8-C9 5°; C7-O8-C9-C10 77°; O8-C9-C10-C11 -172°", "relative_energy_ev": 0.066}

c1ccc2nnc(OC[C@@H]3C[C@@H]4CCCCC[C@H]4CCO3)cc2c1:

{"conformer": "1", "shape": "N6-C7-O8-C9 1°; C7-O8-C9-C10 79°; O8-C9-C10-C11 -174°", "relative_energy_ev": 0.000}
{"conformer": "2", "shape": "N6-C7-O8-C9 6°; C7-O8-C9-C10 77°; O8-C9-C10-C11 -173°", "relative_energy_ev": 0.027}
{"conformer": "3", "shape": "N6-C7-O8-C9 0°; C7-O8-C9-C10 -79°; O8-C9-C10-C11 -59°", "relative_energy_ev": 0.073}
{"conformer": "4", "shape": "N6-C7-O8-C9 -2°; C7-O8-C9-C10 113°; O8-C9-C10-C11 -71°", "relative_energy_ev": 0.117}
{"conformer": "5", "shape": "N6-C7-O8-C9 -4°; C7-O8-C9-C10 -176°; O8-C9-C10-C11 -175°", "relative_energy_ev": 0.120}

CO[C@@]1(OC[C@@]2(C(C)(C)C)CCNC2)CC[C@@H](NN)CO1:

{"conformer": "1", "shape": "C1-O2-C3-O4 -63°; O2-C3-O4-C5 -54°; C3-O4-C5-C6 -166°; O4-C5-C6-C7 76°; C5-C6-C7-C8 -175°; O2 on C3 axial; O4 on C3 equatorial; N18 on C17 equatorial", "relative_energy_ev": 0.000}
{"conformer": "2", "shape": "C1-O2-C3-O4 57°; O2-C3-O4-C5 -174°; C3-O4-C5-C6 173°; O4-C5-C6-C7 -172°; C5-C6-C7-C8 -172°; O2 on C3 axial; O4 on C3 equatorial; N18 on C17 equatorial", "relative_energy_ev": 0.004}
{"conformer": "3", "shape": "C1-O2-C3-O4 -62°; O2-C3-O4-C5 -60°; C3-O4-C5-C6 180°; O4-C5-C6-C7 -173°; C5-C6-C7-C8 68°; O2 on C3 axial; O4 on C3 equatorial; N18 on C17 equatorial", "relative_energy_ev": 0.011}
{"conformer": "4", "shape": "C1-O2-C3-O4 58°; O2-C3-O4-C5 57°; C3-O4-C5-C6 171°; O4-C5-C6-C7 72°; C5-C6-C7-C8 -58°; O2 on C3 axial; O4 on C3 equatorial; N18 on C17 equatorial", "relative_energy_ev": 0.024}
{"conformer": "5", "shape": "C1-O2-C3-O4 58°; O2-C3-O4-C5 -102°; C3-O4-C5-C6 -179°; O4-C5-C6-C7 77°; C5-C6-C7-C8 -175°; O2 on C3 axial; O4 on C3 equatorial; N18 on C17 equatorial", "relative_energy_ev": 0.105}